Tautomers, computed (isolated molecules, 298.15 K, from a machine-learned potential, ±2 kJ/mol):

tautomer A: tautomer B; ΔH (A to B) (kJ/mol); ΔG (A to B) (kJ/mol)
- CC(=O)CCSC(=O)Cc1ccco1: C=C(O)CCSC(=O)Cc1ccco1; 50; 53
- CC(=O)CCSC(=O)Cc1ccco1: CC(=O)CCSC(O)=Cc1ccco1; 45; 48
- CC(=O)CCSC(=O)Cc1ccco1: C=C(O)CCSC(O)=Cc1ccco1; 100; 106
- CC(=O)CCSC(=O)Cc1ccco1: CC(O)=CCSC(O)=Cc1ccco1; 87; 92
- CC(=O)CSC(=O)CS(C)(=O)=O: CC(O)=CSC(=O)CS(C)(=O)=O; 21; 24
- CC(=O)CSC(=O)CS(C)(=O)=O: CC(=O)CSC(O)=CS(C)(=O)=O; 49; 51
- CC(=O)CSC(=O)CS(C)(=O)=O: C=C(O)CSC(O)=CS(C)(=O)=O; 95; 100
- CC(=O)CSC(=O)CS(C)(=O)=O: CC(O)=CSC(O)=CS(C)(=O)=O; 74; 76
- CC(=O)CSC(=O)CS(C)=O: CC(O)=CSC(=O)CS(C)=O; 17; 21
- CC(=O)CSC(=O)CS(C)=O: C=C(O)CSC(O)=CS(C)=O; 90; 95
- CC(=O)CSC(=O)CS(C)=O: CC(O)=CSC(O)=CS(C)=O; 75; 77
- CC(=O)CSC(=O)CS(C)=O: CC(=O)CSC(O)=CS(C)=O; 50; 51